# Geometry (calculated, gas phase, Å, at the energy minimum)

27
C10H15NS
H -0.433 0.461 3.094
H 2.597 -0.991 1.483
C -2.847 -0.485 -0.149
H -3.857 -0.702 0.169
C -0.528 -0.132 0.353
H -0.116 -1.269 2.889
H 1.185 0.744 -4.502
C 0.884 0.554 -3.475
C -1.816 -0.413 0.790
C 0.672 -0.029 1.282
H 1.401 -0.318 -3.088
H -2.024 -0.575 1.835
C 1.276 1.371 1.145
H 2.160 1.458 1.779
H 1.565 1.562 0.113
H -3.336 -0.325 -2.240
H 1.106 1.416 -2.853
S -0.887 0.261 -3.535
C -2.568 -0.278 -1.482
C -1.239 -0.001 -1.831
H 1.186 -0.180 3.361
H 0.559 2.135 1.449
H 1.999 -0.915 -0.183
C 0.295 -0.270 2.740
C 1.710 -1.071 0.854
H 1.310 -2.081 0.952
N -0.254 0.071 -0.950

Structure: CSc1cccc(C(C)(C)C)n1

19
C7H9NOS
C -2.303 0.446 -0.492
H 3.270 2.123 -1.355
C -0.173 -1.999 1.472
H -2.869 -0.263 -1.103
C -1.303 -1.389 0.941
H 1.807 1.318 -1.968
H -0.932 1.548 -1.214
N 0.074 0.229 -0.159
C -1.129 -0.277 0.129
H -0.267 -2.868 2.106
H 1.980 -1.932 1.572
H -2.295 -1.765 1.146
C 1.078 -1.485 1.180
H 1.706 2.390 -0.552
S 2.743 0.290 -0.007
C 1.153 -0.360 0.355
C 2.322 1.668 -1.079
H -2.965 0.791 0.307
O -1.897 1.534 -1.279

Structure: CSc1cccc(CO)n1

23
C8H12N2S
H 0.163 1.345 -3.473
C -0.386 -0.910 2.039
H 1.074 1.653 2.565
H -1.271 -0.294 2.230
H 1.897 2.468 -2.064
H -3.210 -2.351 -2.166
H -0.667 -1.699 1.351
N 0.709 -0.138 1.483
C 1.419 1.333 -0.318
H 2.159 1.819 0.296
C 0.307 1.082 -2.436
S -1.724 -0.666 -2.809
H -0.053 -1.351 2.975
H -2.831 -1.306 -0.774
N -0.359 -0.264 -0.560
C 0.588 0.321 0.192
C 1.265 1.697 -1.647
C -0.483 0.106 -1.828
H 1.490 0.134 3.377
H -1.664 -2.536 -1.301
C -2.420 -1.829 -1.632
H 2.515 0.739 2.084
C 1.483 0.646 2.419

Structure: CSc1cccc(N(C)C)n1

22
C8H10N2OS
H 0.276 0.670 -3.706
C 0.029 2.821 2.552
N -0.054 -0.906 -0.209
H -0.347 -4.648 0.841
H -0.495 3.766 2.651
H -0.453 2.065 3.168
S -0.146 -3.410 -1.129
C 0.039 0.422 -0.367
C 0.184 0.227 -2.724
H 0.099 -1.804 -3.446
H 1.050 2.960 2.905
H 0.235 2.120 -1.663
C 0.163 1.049 -1.601
C 0.072 2.448 1.090
C 0.088 -1.145 -2.591
H -1.145 -3.067 1.029
O 0.191 3.281 0.214
N -0.007 1.100 0.854
H -0.109 0.483 1.642
H 0.624 -3.185 1.136
C -0.265 -3.580 0.654
C -0.029 -1.665 -1.298

Structure: CSc1cccc(NC(C)=O)n1

21
C11H8ClN
C 0.715 2.834 0.615
H 1.985 -0.690 1.053
H -2.634 -3.269 -1.793
C -2.089 -1.192 -1.855
C -1.151 -2.786 -0.317
H -1.101 -3.789 0.080
C 1.913 2.678 1.305
C -1.300 -0.191 -1.304
C -0.419 -0.481 -0.260
H 3.305 1.196 1.981
N -0.013 1.852 0.130
H -2.763 -0.958 -2.667
H 0.292 -2.024 1.063
C 0.428 0.594 0.303
C 1.628 0.324 0.960
C -0.357 -1.787 0.232
C -2.016 -2.492 -1.365
H -1.356 0.823 -1.671
C 2.371 1.381 1.469
H 2.449 3.535 1.680
Cl 0.111 4.440 0.361

Structure: Clc1cccc(-c2ccccc2)n1

15
C6H4F3NS
H 2.012 -1.852 -1.300
C -0.615 0.432 0.185
C 1.438 -0.537 0.312
H -0.140 -1.525 -2.505
C 1.241 -1.208 -0.903
F -1.922 0.924 2.076
C 0.046 -1.022 -1.568
N 0.532 0.270 0.849
H 2.620 0.040 2.176
C -0.919 -0.179 -1.016
F -2.718 1.486 0.156
H -1.866 -0.005 -1.501
C -1.589 1.365 0.863
F -1.074 2.586 1.006
S 2.955 -0.773 1.169

Structure: FC(F)(F)c1cccc(S)n1